Conformers (computed, isolated molecules, atoms numbered as in the SMILES, hydrogens last, machine-learned potential, ±0.1 kcal/mol):

N#CN(Cc1cccs1)[C@@H]1CCC[C@@](B(O)O)(C(=O)O)[C@@H]1B(O)O

| conformer | shape | ΔE (kcal/mol) |
| --- | --- | --- |
| 1 | C2-N3-C4-C5 62°; N3-C4-C5-C6 -78°; C2-N3-C10-C11 51°; C13-C14-B15-O16 72°; C14-B15-O16-H37 5°; N3 on C10 equatorial; B15 on C14 equatorial; C18 on C14 axial; B22 on C21 axial | 0.00 |
| 2 | C2-N3-C4-C5 56°; N3-C4-C5-C6 -99°; C2-N3-C10-C11 -20°; C13-C14-B15-O16 57°; C14-B15-O16-H37 7°; N3 on C10 equatorial; B15 on C14 equatorial; C18 on C14 axial; B22 on C21 axial; hydrogen bond O17-H···O23 2.03 Å | 2.35 |
| 3 | C2-N3-C4-C5 34°; N3-C4-C5-C6 73°; C2-N3-C10-C11 176°; C13-C14-B15-O16 -161°; C14-B15-O16-H37 179°; N3 on C10 equatorial; B15 on C14 equatorial; C18 on C14 axial; B22 on C21 axial | 3.24 |
| 4 | C2-N3-C4-C5 -57°; N3-C4-C5-C6 119°; C2-N3-C10-C11 46°; C13-C14-B15-O16 58°; C14-B15-O16-H37 180°; N3 on C10 equatorial; B15 on C14 equatorial; C18 on C14 axial; B22 on C21 axial | 3.99 |
| 5 | C2-N3-C4-C5 85°; N3-C4-C5-C6 110°; C2-N3-C10-C11 147°; C13-C14-B15-O16 12°; C14-B15-O16-H37 -6°; N3 on C10 equatorial; B15 on C14 equatorial; C18 on C14 axial; B22 on C21 axial; hydrogen bond O20-H···O17 2.04 Å | 5.71 |

N#CN(Cc1cccs1)[C@@H]1CCC[C@@](B(O)O)(C(=O)O)[C@H]1B(O)O

| conformer | shape | ΔE (kcal/mol) |
| --- | --- | --- |
| 1 | C2-N3-C4-C5 -83°; N3-C4-C5-C6 75°; C2-N3-C10-C11 48°; C13-C14-B15-O16 88°; C14-B15-O16-H37 3°; N3 on C10 equatorial; B15 on C14 equatorial; C18 on C14 axial; B22 on C21 equatorial; hydrogen bond O16-H···O19 1.94 Å | 0.00 |
| 2 | C2-N3-C4-C5 60°; N3-C4-C5-C6 36°; C2-N3-C10-C11 69°; C13-C14-B15-O16 -13°; C14-B15-O16-H37 4°; N3 on C10 equatorial; B15 on C14 equatorial; C18 on C14 axial; B22 on C21 equatorial; hydrogen bond O23-H···O19 1.85 Å | 1.04 |
| 3 | C2-N3-C4-C5 141°; N3-C4-C5-C6 98°; C2-N3-C10-C11 27°; C13-C14-B15-O16 33°; C14-B15-O16-H37 -4°; N3 on C10 axial; B15 on C14 axial; C18 on C14 equatorial; B22 on C21 axial | 5.72 |
| 4 | C2-N3-C4-C5 -163°; N3-C4-C5-C6 -115°; C2-N3-C10-C11 36°; C13-C14-B15-O16 -174°; C14-B15-O16-H37 169° | 7.16 |
| 5 | C2-N3-C4-C5 97°; N3-C4-C5-C6 124°; C2-N3-C10-C11 85°; C13-C14-B15-O16 104°; C14-B15-O16-H37 9° | 11.71 |

N#CN(Cc1cccs1)[C@@H]1CCC[C@](B(O)O)(C(=O)O)[C@@H]1B(O)O

| conformer | shape | ΔE (kcal/mol) |
| --- | --- | --- |
| 1 | C2-N3-C4-C5 144°; N3-C4-C5-C6 101°; C2-N3-C10-C11 16°; C13-C14-B15-O16 19°; C14-B15-O16-H37 -179°; N3 on C10 equatorial; B15 on C14 axial; C18 on C14 equatorial; B22 on C21 axial; hydrogen bond O17-H···O19 2.07 Å | 0.00 |
| 2 | C2-N3-C4-C5 -66°; N3-C4-C5-C6 88°; C2-N3-C10-C11 -24°; C13-C14-B15-O16 -106°; C14-B15-O16-H37 175°; N3 on C10 axial; B15 on C14 equatorial; C18 on C14 axial; B22 on C21 equatorial | 8.22 |
| 3 | C2-N3-C4-C5 154°; N3-C4-C5-C6 129°; C2-N3-C10-C11 49°; C13-C14-B15-O16 -51°; C14-B15-O16-H37 -178°; N3 on C10 equatorial; B15 on C14 axial; C18 on C14 equatorial; B22 on C21 axial | 9.37 |

N#Cc1ccc(/C(CC(N)=O)=N\O)cc1

| conformer | shape | ΔE (kcal/mol) |
| --- | --- | --- |
| 1 | C5-C6-C7-C8 147°; C6-C7-C8-C9 90°; C7-C8-C9-N10 66°; C8-C9-N10-H20 -172°; C7-N12-O13-H22 -179° | 0.00 |
| 2 | C5-C6-C7-C8 136°; C6-C7-C8-C9 -64°; C7-C8-C9-N10 -50°; C8-C9-N10-H20 -176°; C7-N12-O13-H22 -175° | 1.23 |
| 3 | C5-C6-C7-C8 48°; C6-C7-C8-C9 72°; C7-C8-C9-N10 47°; C8-C9-N10-H20 173°; C7-N12-O13-H22 175° | 1.24 |
| 4 | C5-C6-C7-C8 -120°; C6-C7-C8-C9 66°; C7-C8-C9-N10 -163°; C8-C9-N10-H20 -8°; C7-N12-O13-H22 179° | 1.89 |

C[C@@H]1CC[C@H](CO)C1=O

| conformer | shape | ΔE (kcal/mol) |
| --- | --- | --- |
| 1 | C4-C5-C6-O7 177°; C5-C6-O7-H21 53°; hydrogen bond O7-H···O9 2.08 Å | 0.00 |
| 2 | C4-C5-C6-O7 -64°; C5-C6-O7-H21 -75° | 0.46 |
| 3 | C4-C5-C6-O7 -58°; C5-C6-O7-H21 -82° | 1.21 |
| 4 | C4-C5-C6-O7 67°; C5-C6-O7-H21 -180° | 2.21 |
| 5 | C4-C5-C6-O7 72°; C5-C6-O7-H21 -65° | 2.78 |

CN(C)[C@@H]1NCC[C@@H](NO)O1

| conformer | shape | ΔE (kcal/mol) |
| --- | --- | --- |
| 1 | C1-N2-C4-N5 -169°; C7-C8-N9-O10 -163°; C8-N9-O10-H26 -109°; N2 on C4 equatorial; N9 on C8 axial | 0.00 |
| 2 | C1-N2-C4-N5 -180°; C7-C8-N9-O10 -175°; C8-N9-O10-H26 125°; N2 on C4 axial; N9 on C8 equatorial | 1.03 |
| 3 | C1-N2-C4-N5 -169°; C7-C8-N9-O10 -62°; C8-N9-O10-H26 -122°; N2 on C4 equatorial; N9 on C8 axial | 2.94 |
| 4 | C1-N2-C4-N5 -170°; C7-C8-N9-O10 67°; C8-N9-O10-H26 47°; hydrogen bond O10-H···O11 2.14 Å | 3.24 |
| 5 | C1-N2-C4-N5 175°; C7-C8-N9-O10 -62°; C8-N9-O10-H26 -123°; N2 on C4 equatorial; N9 on C8 axial | 3.61 |